## Calculated geometry and vibrations of CCCN1C[C@@](Br)([C@H](N)Sc2c[nH]cc2C)c2n[nH]nc2[C@H]1C#N, C15H20BrN7S (gas phase, Å, at the energy minimum)

Frequencies (harmonic, cm-1): 25, 35, 48, 58, 59, 65, 80, 86, 88, 101, 109, 121, 152, 171, 190, 203, 222, 239, 259, 262, 268, 282, 298, 323, 328, 347, 356, 377, 384, 428, 452, 486, 488, 496, 512, 545, 591, 617, 642, 661, 664, 669, 687, 713, 734, 746, 754, 798, 828, 855, 886, 894, 902, 920, 931, 942, 1006, 1008, 1030, 1060, 1063, 1067, 1074, 1082, 1085, 1114, 1129, 1149, 1150, 1181, 1191, 1207, 1215, 1221, 1246, 1247, 1272, 1297, 1306, 1311, 1324, 1336, 1339, 1361, 1375, 1388, 1396, 1405, 1420, 1428, 1428, 1466, 1478, 1486, 1496, 1501, 1505, 1508, 1510, 1520, 1534, 1559, 1569, 1605, 1666, 2273, 2961, 2989, 3038, 3042, 3049, 3054, 3056, 3082, 3089, 3109, 3114, 3123, 3126, 3133, 3257, 3260, 3482, 3562, 3671, 3684
Zero-point energy: 9.599 eV
Entropy at 298.15 K (vibrations below 60 cm^-1 counted as 60): 696.7 J/(mol K)
Rotational constants (GHz): 0.285, 0.158, 0.133

44
CCCN1C[C@@](Br)([C@H](N)Sc2c[nH]cc2C)c2n[nH]nc2[C@H]1C#N
N -1.0495 1.6642 1.1134
C -0.4207 0.3693 1.3710
H 1.5619 1.4071 -3.5405
H 1.5765 -2.8569 -4.5985
C 0.8694 0.8083 -0.6424
H -1.0297 -0.4568 0.9808
H -2.7457 2.7467 1.6042
C 1.1383 -2.6089 -3.6477
C -2.5709 0.8751 -0.6468
C 0.5737 -2.3477 -1.4926
H -3.4584 3.4599 3.9385
C 1.6034 -1.1398 0.8540
C -0.2535 1.4885 -1.1146
H -1.3079 -1.2481 -1.9819
C -2.1466 1.9429 2.0389
H 1.6528 -1.3653 1.9220
C 1.5492 -2.9176 -2.3751
N 1.1331 1.3195 -2.6363
N -3.4219 0.1305 -0.8926
Br 2.1561 1.4899 1.7723
H -2.4557 3.0144 5.3152
N -0.0372 -1.8978 -3.5692
H 2.4101 -4.6668 -1.5069
C 0.9699 0.2686 0.7358
H -0.3261 0.2346 2.4455
C -1.6503 2.3912 3.4031
H -1.0074 1.6268 3.8417
H 2.9053 -1.0106 -0.6844
C 2.7318 -3.7473 -1.9966
H 3.3806 -3.2264 -1.2959
C -0.3963 -1.7447 -2.2670
H 3.3069 -4.0168 -2.8811
H -1.7917 2.8109 -0.4562
H -1.0310 3.2785 3.2704
N -0.0757 1.8033 -2.3931
C -1.4531 1.7902 -0.2781
S 0.5108 -2.4812 0.2495
C -2.8121 2.6804 4.3428
N 1.7555 0.7223 -1.6366
N 2.9292 -1.2645 0.2971
H -0.5820 -1.5900 -4.3521
H -3.4225 1.7906 4.4977
H 3.5442 -0.5996 0.7521
H -2.8128 1.0732 2.1403